# Isomers (computed, gas phase, 298.15 K)

## C14H22 (±0.6 kcal/mol)

| isomer | ΔH relative to the lowest isomer listed (kcal/mol) |
| --- | --- |
| CC(C)(C)/C=C/C=C/C=C/C1CCC1 | 52.5 |
| Cc1ccc(C(C)C)c(C(C)(C)C)c1 | 3.7 |
| CC(C)(C)C(C)(C)Cc1ccccc1 | 3.5 |
| CCCCc1cccc(C(C)(C)C)c1 | 0.6 |
| CC(C)CCc1cccc(C(C)C)c1 | 0.0 |

## C8H12O2 (±0.5 kcal/mol)

| isomer | ΔH relative to the lowest isomer listed (kcal/mol) |
| --- | --- |
| CC(=O)C/C(=C\O)C1CC1 | 13.3 |
| CC(=O)C/C=C(\O)C1CC1 | 9.3 |
| COC(=O)/C=C(\C)C1CC1 | 7.3 |
| C/C=C(\OC(C)=O)C1CC1 | 6.7 |
| CC/C=C(/C(=O)O)C1CC1 | 0.0 |

## C9H12F3NO2 (±0.2 kcal/mol)

| isomer | ΔH relative to the lowest isomer listed (kcal/mol) |
| --- | --- |
| C=C[C@H](N/C=C/CC(C)=O)OC(F)(F)F | 2.9 |
| C=C[C@H](N/C=C\CC(C)=O)OC(F)(F)F | 0.0 |

## C8H13ClN2O (±0.2 kcal/mol)

| isomer | ΔH relative to the lowest isomer listed (kcal/mol) |
| --- | --- |
| C=C[C@H](CCl)N/C=C/NC(C)=O | 2.8 |
| C=C[C@H](CCl)N/C=C\NC(C)=O | 0.0 |

## C8H12N2O (±0.5 kcal/mol)

| isomer | ΔH relative to the lowest isomer listed (kcal/mol) |
| --- | --- |
| C=C[C@H](N/C=C\CC#N)OC | 34.9 |
| COCN(C)c1ccccn1 | 6.6 |
| OCCC1Cc2nc[nH]c2C1 | 0.0 |

## C8H9ClO2 (±0.2 kcal/mol)

| isomer | ΔH relative to the lowest isomer listed (kcal/mol) |
| --- | --- |
| COC(=O)[C@@H]1C=C[C@H](Cl)C=C1 | 0.4 |
| COC(=O)[C@@H]1C=C[C@@H](Cl)C=C1 | 0.0 |